Calculated electron affinities of radicals (isolated molecules, 298.15 K, ±0.5 kcal/mol):

{"radical": "[C]#Cc1nc(C=C)c[nH]1", "anion": "[C-]#Cc1nc(C=C)c[nH]1", "electron_affinity_kcal_per_mol": 76.3}
{"radical": "C#CC1=NC(C=C)=C[N]1", "anion": "C#Cc1nc(C=C)c[n-]1", "electron_affinity_kcal_per_mol": 65.2}
{"radical": "[C]#Cc1nc(Cl)c[nH]1", "anion": "[C-]#Cc1nc(Cl)c[nH]1", "electron_affinity_kcal_per_mol": 80.5}
{"radical": "C#CC1=NC(Cl)=C[N]1", "anion": "C#Cc1nc(Cl)c[n-]1", "electron_affinity_kcal_per_mol": 71.1}
{"radical": "[C]#Cc1nc(F)c[nH]1", "anion": "[C-]#Cc1nc(F)c[nH]1", "electron_affinity_kcal_per_mol": 78.8}
{"radical": "C#CC1=NC(F)=C[N]1", "anion": "C#Cc1nc(F)c[n-]1", "electron_affinity_kcal_per_mol": 67.6}
{"radical": "[C]#Cc1nc(N(C)C)c[nH]1", "anion": "[C-]#Cc1nc(N(C)C)c[nH]1", "electron_affinity_kcal_per_mol": 67.3}
{"radical": "C#CC1=NC(N(C)C)=C[N]1", "anion": "C#Cc1nc(N(C)C)c[n-]1", "electron_affinity_kcal_per_mol": 50.0}
{"radical": "[C]#Cc1nc(NC(C)=O)c[nH]1", "anion": "[C-]#Cc1nc(NC(C)=O)c[nH]1", "electron_affinity_kcal_per_mol": 74.9}
{"radical": "C#Cc1nc([N]C(C)=O)c[nH]1", "anion": "C#Cc1nc([N-]C(C)=O)c[nH]1", "electron_affinity_kcal_per_mol": 60.1}
{"radical": "C#Cc1nc(NC([CH2])=O)c[nH]1", "anion": "C#Cc1nc(NC([CH2-])=O)c[nH]1", "electron_affinity_kcal_per_mol": 41.8}
{"radical": "C#CC1=NC(NC(C)=O)=C[N]1", "anion": "C#Cc1nc(NC(C)=O)c[n-]1", "electron_affinity_kcal_per_mol": 64.6}
{"radical": "[C]#Cc1nc(O)c[nH]1", "anion": "[C-]#Cc1nc(O)c[nH]1", "electron_affinity_kcal_per_mol": 72.8}
{"radical": "C#Cc1nc([O])c[nH]1", "anion": "C#Cc1nc([O-])c[nH]1", "electron_affinity_kcal_per_mol": 45.0}
{"radical": "C#CC1=NC(O)=C[N]1", "anion": "C#Cc1nc(O)c[n-]1", "electron_affinity_kcal_per_mol": 58.2}
{"radical": "C#Cc1nc([S])c[nH]1", "anion": "C#Cc1nc([S-])c[nH]1", "electron_affinity_kcal_per_mol": 49.6}
{"radical": "C#CC1=NC(S)=C[N]1", "anion": "C#Cc1nc(S)c[n-]1", "electron_affinity_kcal_per_mol": 65.5}
{"radical": "[C]#Cc1nc([N+](=O)[O-])c[nH]1", "anion": "[C-]#Cc1nc([N+](=O)[O-])c[nH]1", "electron_affinity_kcal_per_mol": 91.0}
{"radical": "C#CC1=NC([N+](=O)[O-])=C[N]1", "anion": "C#Cc1nc([N+](=O)[O-])c[n-]1", "electron_affinity_kcal_per_mol": 89.5}
{"radical": "C=CC1=C[N]C(c2ccccc2)=N1", "anion": "C=Cc1c[n-]c(-c2ccccc2)n1", "electron_affinity_kcal_per_mol": 61.3}
{"radical": "C=CC1=C[N]C(Br)=N1", "anion": "C=Cc1c[n-]c(Br)n1", "electron_affinity_kcal_per_mol": 67.8}
{"radical": "C=CC1=C[N]C(C#N)=N1", "anion": "C=Cc1c[n-]c(C#N)n1", "electron_affinity_kcal_per_mol": 78.6}
{"radical": "C=CC1=C[N]C(C(=O)OC)=N1", "anion": "C=Cc1c[n-]c(C(=O)OC)n1", "electron_affinity_kcal_per_mol": 71.5}